**Calculated tautomers (gas phase, 298.15 K, ±2 kJ/mol)**

| tautomer A | tautomer B | ΔH (A to B) (kJ/mol) | ΔG (A to B) (kJ/mol) |
| --- | --- | --- | --- |
| NC(=O)CNC(=O)C(N)C1CC1 | N=C(O)CN=C(O)C(N)C1CC1 | 105.6 | 105.6 |
| NC(=O)CNC(=O)C(N)C1CC1 | N=C(O)CNC(O)C(=N)C1CC1 | 149.2 | 148.2 |
| NC(=O)CNC(=O)C(N)C1CC1 | NC(O)=CN=C(O)C(N)C1CC1 | 139.6 | 139.1 |
| NC(=O)CNC(=O)C(N)C1CC1 | N=C(C1CC1)C(O)NC=C(N)O | 176.4 | 177.3 |
| NC(=O)CNC(=O)C(N)C=O | NC(O)=CN=C(O)C(N)C=O | 125.6 | 126.0 |
| NC(=O)CNC(=O)C(N)C=O | NC(O)=CNC(=O)C(N)=CO | 79.8 | 83.4 |
| NC(=O)CNC(=O)C(N)C=O | N=C(CO)C(O)=NCC(N)=O | 63.4 | 60.8 |
| NC(=O)CNC(=O)C(N)C=O | NC(=O)CNC(=O)C(N)=CO | -2.9 | -1.6 |
| NC(=O)CNC(=O)C(N)CCl | N=C(O)CNC(O)C(N)=CCl | 163.3 | 162.0 |
| NC(=O)CNC(=O)C(N)CCl | N=C(O)CNC(O)=C(N)CCl | 163.8 | 160.4 |
| NC(=O)CNC(=O)C(N)CCl | N=C(O)CNC(O)C(=N)CCl | 147.0 | 146.4 |
| NC(=O)CNC(=O)C(N)CCl | NC(=O)CN=C(O)C(N)CCl | 55.4 | 53.0 |